Bond strengths, calculated (gas phase, 298.15 K, ±2 kJ/mol):

CC(=O)c1ncco1:

bond	radicals formed	bond dissociation enthalpy (kJ/mol)
C-C	methyl radical, [CH3] + O=[C]c1ncco1	373.1
C-C	acetyl radical, C[C]=O + [c]1ncco1	432.5
C-H	[CH2]C(=O)c1ncco1 + hydrogen atom, [H]	400.6
C-H	CC(=O)c1n[c]co1 + hydrogen atom, [H]	499.0
C-H	CC(=O)c1nc[c]o1 + hydrogen atom, [H]	507.8

CC(C)(C)c1coc(-c2ccccc2)n1:

bond	radicals formed	bond dissociation enthalpy (kJ/mol)
C-C	methyl radical, [CH3] + C[C](C)c1coc(-c2ccccc2)n1	323.0
C-C	tert-butyl radical, C[C](C)C + [c]1coc(-c2ccccc2)n1	455.5
C-C	CC(C)(C)c1co[c]n1 + phenyl radical, [c]1ccccc1	533.7
C-H	[CH2]C(C)(C)c1coc(-c2ccccc2)n1 + hydrogen atom, [H]	430.1
C-H	CC(C)(C)c1[c]oc(-c2ccccc2)n1 + hydrogen atom, [H]	506.5
C-H	CC(C)(C)c1coc(-c2[c]cccc2)n1 + hydrogen atom, [H]	476.0
C-H	CC(C)(C)c1coc(-c2c[c]ccc2)n1 + hydrogen atom, [H]	472.2
C-H	CC(C)(C)c1coc(-c2cc[c]cc2)n1 + hydrogen atom, [H]	472.4

CC(C)(C)c1coc(C#N)n1:

bond	radicals formed	bond dissociation enthalpy (kJ/mol)
C-C	methyl radical, [CH3] + C[C](C)c1coc(C#N)n1	325.2
C-C	tert-butyl radical, C[C](C)C + N#Cc1n[c]co1	461.7
C-C	CC(C)(C)c1co[c]n1 + [C]#N	558.3
C-H	[CH2]C(C)(C)c1coc(C#N)n1 + hydrogen atom, [H]	430.5
C-H	CC(C)(C)c1[c]oc(C#N)n1 + hydrogen atom, [H]	509.1